Reaction energies (computed, gas phase, 298.15 K, ±0.7 kcal/mol)

reaction: ΔH (kcal/mol)
O=C(O)C1CC(CO)OC1=O + methane (C) -> CC1CC(CO)OC1=O + formic acid (O=CO): 6.6
O=C(O)C1CC(CO)OC1=O -> O=CC1CC(C(=O)O)C(=O)O1 + hydrogen ([H][H]): 22.8
O=C(O)C1CC(CO)OC1=O + chlorine (ClCl) -> O=C(O)C1CC(Cl)(CO)OC1=O + hydrogen chloride (Cl): -31.3
O=C(O)C1CC(CO)OC1=O + methylamine (CN) -> CNC(=O)C1CC(CO)OC1=O + water (O): -10.3
O=C(O)C1CC(CO)OC1=O + methane (C) -> CC1CC(C(=O)O)C(=O)O1 + methanol (CO): 5.5
O=C(O)C1CC(CO)OC1=O -> C=C1CC(C(=O)O)C(=O)O1 + water (O): 8.6
O=C(O)C1CC(CO)OC1=O + methanol (CO) -> COC(=O)C1CC(CO)OC1=O + water (O): -4.8
O=C(O)C1CC(CO)OC1=O -> O=C1CCC(CO)O1 + carbon dioxide (O=C=O): -7.7
COc1ccccc1C(N)Oc1nsc(NO)n1 + nitric acid (O[N+](=O)[O-]) -> COc1ccc([N+](=O)[O-])cc1C(N)Oc1nsc(NO)n1 + water (O): -31.4
COc1ccccc1C(N)Oc1nsc(NO)n1 + chlorine (ClCl) -> NC(Oc1nsc(NO)n1)c1ccccc1OCCl + hydrogen chloride (Cl): -30.8
COc1ccccc1C(N)Oc1nsc(NO)n1 + chlorine (ClCl) -> COc1cccc(Cl)c1C(N)Oc1nsc(NO)n1 + hydrogen chloride (Cl): -27.3
COc1ccccc1C(N)Oc1nsc(NO)n1 + chlorine (ClCl) -> COc1ccccc1C(N)(Cl)Oc1nsc(NO)n1 + hydrogen chloride (Cl): -26.4
COc1ccccc1C(N)Oc1nsc(NO)n1 + methane (C) -> COc1ccccc1C + NCOc1nsc(NO)n1: 2.0
COc1ccccc1C(N)Oc1nsc(NO)n1 + chlorine (ClCl) -> COc1c(Cl)cccc1C(N)Oc1nsc(NO)n1 + hydrogen chloride (Cl): -27.5
COc1ccccc1C(N)Oc1nsc(NO)n1 + nitric acid (O[N+](=O)[O-]) -> COc1c(C(N)Oc2nsc(NO)n2)cccc1[N+](=O)[O-] + water (O): -24.1
COC(CF)(CC(=O)O)OC + chlorine (ClCl) -> COC(CF)(CC(=O)O)OCCl + hydrogen chloride (Cl): -29.9
COC(CF)(CC(=O)O)OC + methane (C) -> acetic acid (CC(=O)O) + COC(C)(CF)OC: -1.2
COC(CF)(CC(=O)O)OC + methylamine (CN) -> CNC(=O)CC(CF)(OC)OC + water (O): -7.2
COC(CF)(CC(=O)O)OC -> COC(C)(CF)OC + carbon dioxide (O=C=O): -10.2
COC(CF)(CC(=O)O)OC + methane (C) -> fluoromethane (CF) + COC(C)(CC(=O)O)OC: 2.0
COC(CF)(CC(=O)O)OC + methanol (CO) -> COC(=O)CC(CF)(OC)OC + water (O): -7.2
COC(CF)(CC(=O)O)OC + chlorine (ClCl) -> COC(CF)(OC)C(Cl)C(=O)O + hydrogen chloride (Cl): -24.2
Cc1cccc(C(=O)NCc2ccccc2)c1 + water (O) -> Cc1cccc(C(=O)O)c1 + aminomethylbenzene (NCc1ccccc1): 5.9
Cc1cccc(C(=O)NCc2ccccc2)c1 + methane (C) -> CNC(=O)c1cccc(C)c1 + toluene (Cc1ccccc1): 4.2
Cc1cccc(C(=O)NCc2ccccc2)c1 + chlorine (ClCl) -> Cc1ccc(Cl)c(C(=O)NCc2ccccc2)c1 + hydrogen chloride (Cl): -27.1
Cc1cccc(C(=O)NCc2ccccc2)c1 + chlorine (ClCl) -> Cc1cccc(C(=O)NCc2ccccc2)c1Cl + hydrogen chloride (Cl): -27.5
Cc1cccc(C(=O)NCc2ccccc2)c1 + nitric acid (O[N+](=O)[O-]) -> Cc1cccc(C(=O)NCc2ccccc2)c1[N+](=O)[O-] + water (O): -25.8
Cc1cccc(C(=O)NCc2ccccc2)c1 + chlorine (ClCl) -> O=C(NCc1ccccc1)c1cccc(CCl)c1 + hydrogen chloride (Cl): -26.8
Cc1cccc(C(=O)NCc2ccccc2)c1 + nitric acid (O[N+](=O)[O-]) -> Cc1cc(C(=O)NCc2ccccc2)ccc1[N+](=O)[O-] + water (O): -27.9
Cc1cccc(C(=O)NCc2ccccc2)c1 + methane (C) -> Cc1cccc(C)c1 + O=CNCc1ccccc1: 8.9
FC(F)(F)OC(=S)CBr + hydrogen chloride (Cl) -> FC(F)(F)OC(=S)CCl + hydrogen bromide (Br): 3.0
FC(F)(F)OC(=S)CBr + methane (C) -> bromoethane (CCBr) + FC(F)(F)OC=S: 4.4
FC(F)(F)OC(=S)CBr + chlorine (ClCl) -> FC(F)(F)OC(=S)C(Cl)Br + hydrogen chloride (Cl): -23.2
FC(F)(F)OC(=S)CBr + ammonia (N) -> NCC(=S)OC(F)(F)F + hydrogen bromide (Br): 1.7
FC(F)(F)OC(=S)CBr + methane (C) -> bromomethane (CBr) + CC(=S)OC(F)(F)F: -0.7
C#CC1CCN(S(C)(=O)=O)C(=O)C1 + chlorine (ClCl) -> C#CC1CC(=O)N(S(C)(=O)=O)C(Cl)C1 + hydrogen chloride (Cl): -31.7
C#CC1CCN(S(C)(=O)=O)C(=O)C1 + chlorine (ClCl) -> C#CC1CCN(S(C)(=O)=O)C(=O)C1Cl + hydrogen chloride (Cl): -25.7
C#CC1CCN(S(C)(=O)=O)C(=O)C1 + hydrogen ([H][H]) -> C=CC1CCN(S(C)(=O)=O)C(=O)C1: -40.8
C#CC1CCN(S(C)(=O)=O)C(=O)C1 + methane (C) -> acetylene (C#C) + CC1CCN(S(C)(=O)=O)C(=O)C1: 5.6
CC(=O)OC1CC(C(C)(C)C)OC1=O + water (O) -> acetic acid (CC(=O)O) + CC(C)(C)C1CC(O)C(=O)O1: 0.6
CC(=O)OC1CC(C(C)(C)C)OC1=O + chlorine (ClCl) -> CC(C)(C)C1CC(OC(=O)CCl)C(=O)O1 + hydrogen chloride (Cl): -22.6
CC(=O)OC1CC(C(C)(C)C)OC1=O + chlorine (ClCl) -> CC(=O)OC1CC(Cl)(C(C)(C)C)OC1=O + hydrogen chloride (Cl): -31.5
CC(=O)OC1CC(C(C)(C)C)OC1=O + methane (C) -> ethane (CC) + CC(=O)OC1CC(C(C)C)OC1=O: 4.8
Cc1ccc(C(CC2CC2)C(=O)O)cc1 + nitric acid (O[N+](=O)[O-]) -> Cc1ccc(C(CC2CC2)C(=O)O)c([N+](=O)[O-])c1 + water (O): -27.8
Cc1ccc(C(CC2CC2)C(=O)O)cc1 + chlorine (ClCl) -> Cc1ccc(C(CC2CC2)C(=O)O)c(Cl)c1 + hydrogen chloride (Cl): -29.6
Cc1ccc(C(CC2CC2)C(=O)O)cc1 + chlorine (ClCl) -> Cc1ccc(C(CC2(Cl)CC2)C(=O)O)cc1 + hydrogen chloride (Cl): -31.1
Cc1ccc(C(CC2CC2)C(=O)O)cc1 -> Cc1ccc(CCC2CC2)cc1 + carbon dioxide (O=C=O): -6.1
Cc1ccc(C(CC2CC2)C(=O)O)cc1 + chlorine (ClCl) -> Cc1ccc(C(C(=O)O)C(Cl)C2CC2)cc1 + hydrogen chloride (Cl): -30.0
Cc1ccc(C(CC2CC2)C(=O)O)cc1 + hydrogen ([H][H]) -> Cc1ccc(C(CC(C)C)C(=O)O)cc1: -37.3
Cc1ccc(C(CC2CC2)C(=O)O)cc1 + methane (C) -> acetic acid (CC(=O)O) + Cc1ccc(CCC2CC2)cc1: 3.0
Cc1ccc(C(CC2CC2)C(=O)O)cc1 + nitric acid (O[N+](=O)[O-]) -> Cc1ccc(C(CC2CC2)C(=O)O)cc1[N+](=O)[O-] + water (O): -28.7
CC(=O)OCC(=O)C=CCC#N + water (O) -> acetic acid (CC(=O)O) + N#CCC=CC(=O)CO: 0.6
CC(=O)OCC(=O)C=CCC#N + chlorine (ClCl) -> CC(=O)OC(Cl)C(=O)C=CCC#N + hydrogen chloride (Cl): -26.8
CC(=O)OCC(=O)C=CCC#N + water (O) -> CC(=O)OCC(O)(O)C=CCC#N: -6.2
CC(=O)OCC(=O)C=CCC#N + methylamine (CN) -> CN=C(C=CCC#N)COC(C)=O + water (O): -0.7
CC(=O)OCC(=O)C=CCC#N + methane (C) -> C=CC(=O)COC(C)=O + CCC#N: 4.4
CC(=O)OCC(=O)C=CCC#N + methanol (CO) -> COC(O)(C=CCC#N)COC(C)=O: -6.2
CC(=O)OCC(=O)C=CCC#N + hydrogen bromide (Br) -> CC(=O)OCC(=O)C(Br)CCC#N: -15.2
CC(=O)OCC(=O)C=CCC#N + methane (C) -> CC(=O)OCC=O + CC=CCC#N: 9.8
O=C(O)CCC(=O)NCCCl + methane (C) -> acetic acid (CC(=O)O) + CCC(=O)NCCCl: 4.5
O=C(O)CCC(=O)NCCCl + chlorine (ClCl) -> O=C(CC(Cl)C(=O)O)NCCCl + hydrogen chloride (Cl): -24.4
O=C(O)CCC(=O)NCCCl + methylamine (CN) -> CNC(=O)CCC(=O)NCCCl + water (O): -7.0
O=C(O)CCC(=O)NCCCl -> C=CNC(=O)CCC(=O)O + hydrogen chloride (Cl): 12.8
O=C(O)CCC(=O)NCCCl + methane (C) -> CC(=O)NCCCl + propionic acid (CCC(=O)O): 4.3
O=C(O)CCC(=O)NCCCl + chlorine (ClCl) -> O=C(O)CC(Cl)C(=O)NCCCl + hydrogen chloride (Cl): -25.6
O=C(O)CCC(=O)NCCCl -> CCC(=O)NCCCl + carbon dioxide (O=C=O): -4.6
O=C(O)CCC(=O)NCCCl + methanol (CO) -> COC(=O)CCC(=O)NCCCl + water (O): -4.6